**Calculated enthalpies of isomers (isolated molecules, 298.15 K)**

C9H17NO (±0.5 kcal/mol)

isomer: enthalpy above the lowest of these (kcal/mol)
- CC[C@@H]1CC[C@@H](C(N)=O)CC1: 0.0
- CC(=O)N[C@@H]1CC[C@@H](C)CC1: 1.1
- CC(C)[C@H]1CC[C@@H](C(N)=O)C1: 3.7
- CC[C@H]1CC[C@H](NC(C)=O)C1: 8.3
- CN(C)[C@@H]1CC[C@H](C=O)CC1: 36.4
- COC[C@H]1C[C@@H]1/C=C/N(C)C: 78.3

C2H6S2 (±0.2 kcal/mol)

- dimethyl disulfide, CSSC: 0.0
- CSCS: 5.4

C11H16O (±0.2 kcal/mol)

- C#C/C=C\[C@H](OC=C)C(C)(C)C: 0.0
- C#C/C=C/[C@H](OC=C)C(C)(C)C: 1.1